Conformers of CN(C)[C@@H]1C(=O)NC(=O)[C@@H]1C=O, computed (isolated molecules, atoms numbered as in the SMILES, hydrogens last, from a machine-learned potential, ±0.4 kJ/mol):

conformer  shape                                   ΔE (kJ/mol)
1          C1-N2-C4-C5 -82°; C8-C10-C11-O12 141°   0.0
2          C1-N2-C4-C5 -84°; C8-C10-C11-O12 -15°   1.1
3          C1-N2-C4-C5 -174°; C8-C10-C11-O12 -20°  7.6
4          C1-N2-C4-C5 67°; C8-C10-C11-O12 173°    12.4